Isomers (computed, gas phase, 298.15 K)

C11H12N4O3 (±0.3 kcal/mol)

isomer: enthalpy above the lowest of these (kcal/mol)
- Cc1ccc([C@@H](C=O)NC#N)c(NO)c1/C=N/O: 0.0
- Cc1ccc([C@@H](C=O)NC#N)c(NO)c1/C=N\O: 2.5

C10H11F3N4O3S (±0.9 kcal/mol)

- OC[C@@H](OC(F)(F)F)[C@H](Oc1c[nH]cn1)c1cn[nH]c1S: 0.0
- O=C(CN[C@@H]1S[C@H](O)N[C@H]1OC(F)(F)F)c1cccnn1: 7.6

C14H17ClO4S2 (±0.3 kcal/mol)

- Cc1ccc(Cl)c(S(=O)(=O)[C@@H]2C[C@@H]3C[C@@H](O)SC[C@H]3O2)c1: 0.0
- Cc1ccc(Cl)c(S(=O)(=O)[C@@H]2C[C@@H]3C[C@H](O)SC[C@@H]3O2)c1: 1.2
- Cc1ccc(Cl)c(S(=O)(=O)[C@@H]2C[C@@H]3C[C@@H](O)SC[C@@H]3O2)c1: 2.5
- Cc1ccc(Cl)c(S(=O)(=O)[C@@H]2C[C@H]3C[C@@H](O)SC[C@@H]3O2)c1: 3.1

C9H10N2O2 (±0.2 kcal/mol)

- NCO/N=C/c1ccccc1C=O: 0.0
- NCO/N=C\c1ccccc1C=O: 1.4

C13H14F3NO (±0.8 kcal/mol)

- NC[C@@H]1CC[C@@H](c2ccc(C(F)(F)F)cc2)C1=O: 0.0
- C=CCCN(C=O)Cc1ccc(C(F)(F)F)cc1: 12.1
- C=C[C@@H](N/C=C\OC(F)(F)F)c1ccc(C)cc1: 32.3

C14H18O2 (±0.3 kcal/mol)

- O=C1CC[C@@H](CO)C[C@H]1Cc1ccccc1: 0.0
- O=C1CC[C@@H](CO)C[C@@H]1Cc1ccccc1: 1.5

C12H19N7O4S (±0.3 kcal/mol)

- COc1nc(O[C@@](C)(O[C@@](C)(S)/C=N/O)[C@H](C#N)/C=C/NN)n[nH]1: 0.0
- COc1nc(O[C@@](C)(O[C@@](C)(S)/C=N/O)[C@H](C#N)/C=C\NN)n[nH]1: 3.7
- COc1nc(O[C@@](C)(O[C@@](C)(S)/C=N\O)[C@H](C#N)/C=C/NN)n[nH]1: 4.3
- COc1nc(O[C@@](C)(O[C@@](C)(S)/C=N\O)[C@H](C#N)/C=C\NN)n[nH]1: 5.1

C4H13N3 (±0.3 kcal/mol)

- NCC[C@@H](N)CN: 0.0
- CN(C)CC(N)N: 6.8